Isomers (computed, gas phase, 298.15 K)

C13H13ClO2 (±0.3 kcal/mol)

isomer: ΔH relative to the lowest isomer listed (kcal/mol)
COC(=O)/C=C(/c1ccc(Cl)cc1)C1CC1: 0.0
COC(=O)/C=C(\c1ccc(Cl)cc1)C1CC1: 1.7

C14H26N4O2S2 (±0.9 kcal/mol)

C[C@@H]1[C@@H](NS(=O)(=O)C(C)(C)c2cnsn2)[C@H]1[C@@H](N)C(C)(C)C: 7.7
N[C@@H](CCCCC1CCCCCC1)c1nsc(S(N)(=O)=O)n1: 0.0

C8H14OSi (±0.2 kcal/mol)

C=C[C@@H](O/C=C\[SiH3])C(=C)C: 0.8
C=C[C@@H](O/C=C/[SiH3])C(=C)C: 0.0

C14H20N4O (±0.3 kcal/mol)

N#C[C@@H]1C[C@@H](C#N)[C@@H]2CCCCC[C@@H]2[C@H](/C=N/O)N1: 1.0
N#C[C@@H]1C[C@@H](C#N)[C@H]2CCCCC[C@H]2[C@H](/C=N\O)N1: 0.0
N#C[C@@H]1C[C@@H](C#N)[C@@H]2CCCCC[C@@H]2[C@@H](/C=N\O)N1: 3.0
N#C[C@@H]1C[C@@H](C#N)[C@H]2CCCCC[C@@H]2[C@@H](/C=N\O)N1: 2.3

C4H8N2 (±0.16 kcal/mol)

C/N=C\C=C/N: 8.5
C/N=C/C=C/N: 4.2
C/N=C/C=C\N: 0.0
C/N=C\C=C\N: 7.1

C2H3F2N (±0.2 kcal/mol)

N=C(F)CF: 0.0
N=CC(F)F: 5.0
F/C=N/CF: 4.5